Computed electron affinities of radicals (isolated molecules, 298.15 K, ±0.5 kcal/mol)

radical: anion; electron affinity (kcal/mol)
[CH2]C(=O)C1=NOCC1: [CH2-]C(=O)C1=NOCC1; 50.5
[C]#CCC1=NOCC1: [C-]#CCC1=NOCC1; 75.9